# Bird cut from calcium oxide, Ca19O19, heated, 1.5 ps at each temperature, calculated

temperature (K)  bonds left from before heating  pieces  outcome
300              100%                            1       holds its shape
700              100%                            1       holds its shape
1100             100%                            1       holds its shape
1600             97%                             1       holds its shape
2200             84%                             1       rearranges

Relaxed (Å):
O -4.79 -2.24 0.65
Ca -4.64 -2.21 2.72
Ca -4.73 -0.07 0.36
O -4.52 -0.08 2.80
O -4.79 2.09 0.65
Ca -4.67 2.05 2.72
O -2.10 -4.79 0.37
Ca -2.63 -2.60 0.19
O -2.43 -2.59 2.71
O -2.46 -0.02 0.28
Ca -2.24 0.01 2.56
Ca -2.61 2.43 0.25
O -2.41 2.33 2.68
O -2.44 4.71 0.47
Ca -2.23 4.62 2.72
Ca -2.50 6.90 0.58
O -2.21 6.83 2.71
Ca -2.01 -4.85 2.46
Ca -0.00 -4.50 0.18
O 0.08 -4.54 2.35
O -0.31 -2.36 0.24
Ca -0.17 -2.37 2.47
Ca -0.16 -0.14 -0.02
O 0.10 -0.08 2.41
O -0.13 2.43 0.06
Ca 0.20 2.40 2.38
Ca -0.27 4.75 0.16
O -0.04 4.66 2.43
O -0.35 6.95 0.37
Ca -0.07 6.86 2.49
O 2.14 0.03 -0.22
Ca 2.41 -0.02 2.03
Ca 2.14 2.23 -0.28
O 2.43 2.19 1.99
Ca 4.32 -0.00 -0.46
O 4.58 0.04 1.66
O 4.35 2.14 -0.43
Ca 4.61 2.18 1.69

# Cactus cut from potassium bromide, K14Br14

Root-mean-square spreads of the atoms along three axes (Å): as cut 5.6 × 3.4 × 1.2, relaxed 4.8 × 2.4 × 1.6

Energy released: 5.2 eV, ±2%

# Skateboard cut from silicon, H70Si56, heated, 1.5 ps at each temperature

temperature (K)  bonds left from before heating  pieces  outcome
300              100%                            1       holds its shape
700              100%                            1       holds its shape
1100             100%                            1       holds its shape
1600             100%                            1       holds its shape
2200             100%                            1       bends but holds

# Spider cut from lithium fluoride, Li17F17

Root-mean-square spreads of the atoms along three axes (Å): as cut 3.1 × 2.4 × 1.2, relaxed 2.6 × 1.7 × 1.3

Energy released: 26.6 eV, ±2%

As cut (Å):
F -7.87 -2.02 0.01
Li -5.91 -1.97 -0.01
F -5.90 -1.93 1.96
F -5.88 1.92 1.95
Li -3.91 -1.98 1.93
Li -3.89 1.95 1.96
F -3.92 5.90 0.01
Li -3.94 5.88 1.99
F -1.95 -3.92 0.01
Li -1.99 -3.92 1.96
Li -1.93 -1.96 0.02
F -1.95 -1.92 1.95
Li -1.94 0.01 -1.94
F -1.93 0.00 -0.00
Li -1.97 0.02 1.95
Li -1.92 1.97 0.01
F -1.97 1.99 1.97
Li -1.95 3.92 1.96
F -1.95 5.87 1.94
F 0.00 -1.99 -0.01
Li 0.01 -1.97 1.98
F 0.02 -0.04 -1.96
Li -0.02 0.01 -0.02
F -0.00 -0.02 1.92
F -0.00 2.00 -0.00
Li 0.04 1.95 1.96
F -0.02 3.94 1.95
F 1.94 -0.01 -0.01
Li 1.96 -0.05 1.93
F 1.94 1.97 1.96
Li 1.93 3.92 1.98
Li 1.96 5.87 -0.01
F 1.96 5.89 1.94
Li 3.93 1.97 1.94

Relaxed (Å):
F (-5.27, -0.04, 0.24); Li (-4.94, -1.75, -0.02); F (-4.82, -2.29, 1.71); F (-4.08, 0.72, 2.55); Li (-5.14, -0.56, 2.03); Li (-4.13, 1.28, 0.77); F (-3.30, 2.67, -0.04); Li (-2.28, 4.11, -0.10); F (-3.27, -2.15, -0.49); Li (-3.12, -2.67, 1.30); Li (-1.04, -1.40, 0.35); F (-1.46, -2.35, 1.82); Li (-2.54, -0.63, -1.08); F (-2.17, 0.19, 0.56); Li (-2.29, 0.61, 2.59); Li (-1.69, 1.94, 0.46); F (-1.64, 2.31, 2.27); Li (-1.52, 4.06, 2.66); F (-1.67, 5.11, 1.23); F (0.70, -0.89, 0.92); Li (-0.20, -1.31, 2.54); F (-0.82, -0.94, -1.43); Li (0.72, -0.31, -0.92); F (-0.69, 0.14, 3.38); F (-0.60, 3.23, -0.32); Li (-0.02, 1.81, 3.06); F (0.27, 3.98, 2.87); F (1.64, 1.15, -0.58); Li (1.76, 0.56, 1.11); F (1.70, 1.69, 2.43); Li (1.86, 3.45, 2.25); Li (0.06, 4.55, 1.00); F (1.78, 4.10, 0.60); Li (1.17, 2.87, -0.54)